## Deprotonation enthalpies of CCCCCNC(C)=O (computed, isolated molecules, 298.15 K, ±0.5 kcal/mol)

{"ion_formed": "CCCCC[N-]C(C)=O", "atom": "N", "deprotonation_enthalpy_kcal_per_mol": 359.7}
{"ion_formed": "[CH2-]C(=O)NCCCCC", "atom": "C", "deprotonation_enthalpy_kcal_per_mol": 376.5}